# Conformers (calculated, gas phase, atoms numbered as in the SMILES, hydrogens last, ±0.004 eV)

## CO/C(=N\O)[C@@]1(Br)C[C@@H](NN)C[C@@H](C(=O)c2nnsn2)[C@@H]1C(=O)Cl

conformer	shape	relative energy (eV)
1	C1-O2-C3-N4 35°; C3-N4-O5-H28 -178°; O2-C3-C6-Br7 176°; C8-C9-N10-N11 -170°; C9-N10-N11-H33 87°; C3 on C6 equatorial; Br7 on C6 axial; N10 on C9 equatorial; C14 on C13 equatorial; C22 on C21 equatorial	0.000
2	C1-O2-C3-N4 43°; C3-N4-O5-H28 -179°; O2-C3-C6-Br7 177°; C8-C9-N10-N11 -73°; C9-N10-N11-H33 89°; C3 on C6 equatorial; Br7 on C6 axial; N10 on C9 equatorial; C14 on C13 equatorial; C22 on C21 equatorial	0.001
3	C1-O2-C3-N4 43°; C3-N4-O5-H28 -180°; O2-C3-C6-Br7 179°; C8-C9-N10-N11 -176°; C9-N10-N11-H33 -93°; C3 on C6 equatorial; Br7 on C6 axial; N10 on C9 equatorial; C14 on C13 equatorial; C22 on C21 equatorial	0.018
4	C1-O2-C3-N4 -41°; C3-N4-O5-H28 -177°; O2-C3-C6-Br7 171°; C8-C9-N10-N11 -75°; C9-N10-N11-H33 89°; C3 on C6 equatorial; Br7 on C6 axial; N10 on C9 equatorial; C14 on C13 equatorial; C22 on C21 equatorial	0.032
5	C1-O2-C3-N4 -38°; C3-N4-O5-H28 -179°; O2-C3-C6-Br7 52°; C8-C9-N10-N11 -177°; C9-N10-N11-H33 -94°; C3 on C6 equatorial; Br7 on C6 axial; N10 on C9 equatorial; C14 on C13 equatorial; C22 on C21 equatorial	0.033

## CO/C(=N\O)[C@@]1(Br)C[C@@H](NN)C[C@@H](C(=O)c2nnsn2)[C@H]1C(=O)Cl

conformer	shape	relative energy (eV)
1	C1-O2-C3-N4 -43°; C3-N4-O5-H28 -178°; O2-C3-C6-Br7 -73°; C8-C9-N10-N11 68°; C9-N10-N11-H33 -151°; C3 on C6 equatorial; Br7 on C6 axial; N10 on C9 equatorial; C14 on C13 equatorial; C22 on C21 axial	0.000
2	C1-O2-C3-N4 -43°; C3-N4-O5-H28 -178°; O2-C3-C6-Br7 -73°; C8-C9-N10-N11 60°; C9-N10-N11-H33 -32°; C3 on C6 equatorial; Br7 on C6 axial; N10 on C9 equatorial; C14 on C13 equatorial; C22 on C21 axial	0.010
3	C1-O2-C3-N4 -38°; C3-N4-O5-H28 -180°; O2-C3-C6-Br7 81°; C8-C9-N10-N11 56°; C9-N10-N11-H33 -93°; C3 on C6 equatorial; Br7 on C6 axial; N10 on C9 equatorial; C14 on C13 equatorial; C22 on C21 axial	0.048
4	C1-O2-C3-N4 49°; C3-N4-O5-H28 178°; O2-C3-C6-Br7 61°; C8-C9-N10-N11 -176°; C9-N10-N11-H33 150°; C3 on C6 equatorial; Br7 on C6 axial; N10 on C9 equatorial; C14 on C13 equatorial; C22 on C21 axial	0.077
5	C1-O2-C3-N4 -24°; C3-N4-O5-H28 180°; O2-C3-C6-Br7 58°; C8-C9-N10-N11 -177°; C9-N10-N11-H33 -93°; C3 on C6 equatorial; Br7 on C6 axial; N10 on C9 equatorial; C14 on C13 equatorial; C22 on C21 axial	0.086

## C/C(O)=C/Cc1ccccc1

conformer	shape	relative energy (eV)
1	C1-C2-O3-H15 169°; C2-C4-C5-C6 49°; C4-C5-C6-C7 -129°	0.000
2	C1-C2-O3-H15 178°; C2-C4-C5-C6 105°; C4-C5-C6-C7 141°	0.028
3	C1-C2-O3-H15 6°; C2-C4-C5-C6 -103°; C4-C5-C6-C7 -118°	0.058
4	C1-C2-O3-H15 -8°; C2-C4-C5-C6 105°; C4-C5-C6-C7 -68°	0.058

## C/C(O)=C\Cc1ccccc1

conformer	shape	relative energy (eV)
1	C1-C2-O3-H15 -180°; C2-C4-C5-C6 110°; C4-C5-C6-C7 132°	0.000
2	C1-C2-O3-H15 -180°; C2-C4-C5-C6 -117°; C4-C5-C6-C7 -136°	0.001
3	C1-C2-O3-H15 -179°; C2-C4-C5-C6 112°; C4-C5-C6-C7 125°	0.001
4	C1-C2-O3-H15 179°; C2-C4-C5-C6 -85°; C4-C5-C6-C7 126°	0.048

## N/C=N/C(=O)CO

conformer	shape	relative energy (eV)
1	H8-N1-C2-N3 -1°; C2-N3-C4-O5 1°; N3-C4-C6-O7 -180°; C4-C6-O7-H13 0°; hydrogen bond O7-H···O5 2.04 Å	0.000
2	H8-N1-C2-N3 -179°; C2-N3-C4-O5 7°; N3-C4-C6-O7 15°; C4-C6-O7-H13 -18°; hydrogen bond O7-H···N3 2.02 Å	0.092

## N/C=N\C(=O)CO

conformer	shape	relative energy (eV)
1	H8-N1-C2-N3 0°; C2-N3-C4-O5 0°; N3-C4-C6-O7 -180°; C4-C6-O7-H13 0°; hydrogen bond N1-H···O5 1.90 Å; hydrogen bond O7-H···O5 2.02 Å	0.000
2	H8-N1-C2-N3 0°; C2-N3-C4-O5 0°; N3-C4-C6-O7 1°; C4-C6-O7-H13 -1°; hydrogen bond N1-H···O5 1.87 Å; hydrogen bond O7-H···N3 1.99 Å	0.059
3	H8-N1-C2-N3 5°; C2-N3-C4-O5 121°; N3-C4-C6-O7 113°; C4-C6-O7-H13 56°; hydrogen bond N1-H···O7 2.11 Å	0.378